**Calculated tautomers (gas phase, 298.15 K, from a machine-learned potential, ±0.8 kcal/mol)**

{"tautomer_a": "N=C(O)CC(=O)c1cccc(-c2ccccc2)c1", "tautomer_b": "NC(=O)CC(=O)c1cccc(-c2ccccc2)c1", "delta_h_a_to_b_kcal_per_mol": -13.3, "delta_g_a_to_b_kcal_per_mol": -13.5, "b_at_equilibrium": ">99"}
{"tautomer_a": "NC(O)=CC(=O)c1cccc(-c2ccccc2)c1", "tautomer_b": "NC(=O)CC(=O)c1cccc(-c2ccccc2)c1", "delta_h_a_to_b_kcal_per_mol": -3.9, "delta_g_a_to_b_kcal_per_mol": -4.5, "b_at_equilibrium": ">99"}
{"tautomer_a": "N=C(O)C=C(O)c1cccc(-c2ccccc2)c1", "tautomer_b": "NC(=O)CC(=O)c1cccc(-c2ccccc2)c1", "delta_h_a_to_b_kcal_per_mol": -13.3, "delta_g_a_to_b_kcal_per_mol": -14.1, "b_at_equilibrium": ">99"}
{"tautomer_a": "NC(=O)C=C(O)c1cccc(-c2ccccc2)c1", "tautomer_b": "NC(=O)CC(=O)c1cccc(-c2ccccc2)c1", "delta_h_a_to_b_kcal_per_mol": 0.5, "delta_g_a_to_b_kcal_per_mol": 0.2, "b_at_equilibrium": 43}